Bond dissociation enthalpy by substituent (calculated, isolated molecules, 298.15 K, from a machine-learned potential, ±0.6 kcal/mol):

| substituent | molecule | product | bond dissociation enthalpy (kcal/mol) |
| --- | --- | --- | --- |
| silyl | C=CC(OC(=O)C[SiH3])S(C)(=O)=O | [CH]=C + CS(=O)(=O)[CH]OC(=O)C[SiH3] | 101.1 |
| carboxy | C=CC(OC(=O)CC(=O)O)S(C)(=O)=O | [CH]=C + CS(=O)(=O)[CH]OC(=O)CC(=O)O | 101.5 |
| H | C=CC(OC(C)=O)S(C)(=O)=O | [CH]=C + CC(=O)O[CH]S(C)(=O)=O | 101.9 |
| 2-thienyl | C=CC(OC(=O)Cc1cccs1)S(C)(=O)=O | [CH]=C + CS(=O)(=O)[CH]OC(=O)Cc1cccs1 | 102.6 |
| formyl | C=CC(OC(=O)CC=O)S(C)(=O)=O | [CH]=C + CS(=O)(=O)[CH]OC(=O)CC=O | 103.0 |

| substituent | molecule | product | bond dissociation enthalpy (kcal/mol) |
| --- | --- | --- | --- |
| isopropyl | CC(C)C(N)C(=O)NCN(C)C | CC(C)C([NH])C(=O)NCN(C)C + [H] | 100.9 |
| 2-thienyl | CN(C)CNC(=O)C(N)c1cccs1 | CN(C)CNC(=O)C([NH])c1cccs1 + [H] | 101.1 |
| 4-methoxyphenyl | COc1ccc(C(N)C(=O)NCN(C)C)cc1 | COc1ccc(C([NH])C(=O)NCN(C)C)cc1 + [H] | 101.2 |
| mercapto | CN(C)CNC(=O)C(N)S | CN(C)CNC(=O)C([NH])S + [H] | 101.4 |
| cyano | CN(C)CNC(=O)C(N)C#N | CN(C)CNC(=O)C([NH])C#N + [H] | 102.4 |

| substituent | molecule | product | bond dissociation enthalpy (kcal/mol) |
| --- | --- | --- | --- |
| ethyl | CCC#CCC(=O)OC | CCC#C[CH]C(=O)OC + [H] | 84.3 |
| fluoromethyl | COC(=O)CC#CCF | COC(=O)[CH]C#CCF + [H] | 85.4 |
| H | C#CCC(=O)OC | C#C[CH]C(=O)OC + [H] | 85.6 |
| cyanomethyl | COC(=O)CC#CCC#N | COC(=O)[CH]C#CCC#N + [H] | 86.0 |
| difluoromethyl | COC(=O)CC#CC(F)F | COC(=O)[CH]C#CC(F)F + [H] | 86.8 |